Computed conformers (isolated molecules, atoms numbered as in the SMILES, hydrogens last, ±0.004 eV)

CC[C@@H]1CC[C@](CCC[C@H]2[C@@H](NC)C[C@@H]2C(N)=O)(C(=O)OC)CC1:

| conformer | shape | energy above the lowest (eV) |
| --- | --- | --- |
| 1 | C1-C2-C3-C4 -174°; C5-C6-C7-C8 -174°; C6-C7-C8-C9 -89°; C7-C8-C9-C10 165°; C8-C9-C10-C11 -172°; C2 on C3 equatorial; C7 on C6 equatorial; C19 on C6 axial; hydrogen bond N17-H···O20 2.11 Å | 0.000 |
| 2 | C1-C2-C3-C4 -173°; C5-C6-C7-C8 -66°; C6-C7-C8-C9 177°; C7-C8-C9-C10 -65°; C8-C9-C10-C11 -168°; C2 on C3 equatorial; C7 on C6 equatorial; C19 on C6 axial | 0.029 |
| 3 | C1-C2-C3-C4 -62°; C5-C6-C7-C8 -157°; C6-C7-C8-C9 -63°; C7-C8-C9-C10 -58°; C8-C9-C10-C11 -172°; C2 on C3 equatorial; C7 on C6 equatorial; C19 on C6 axial | 0.051 |
| 4 | C1-C2-C3-C4 -63°; C5-C6-C7-C8 -176°; C6-C7-C8-C9 175°; C7-C8-C9-C10 62°; C8-C9-C10-C11 65°; C2 on C3 equatorial; C7 on C6 equatorial; C19 on C6 axial | 0.103 |
| 5 | C1-C2-C3-C4 -64°; C5-C6-C7-C8 -155°; C6-C7-C8-C9 -64°; C7-C8-C9-C10 -57°; C8-C9-C10-C11 -167°; C2 on C3 axial; C7 on C6 axial; C19 on C6 equatorial | 0.146 |

CC[C@@H]1CC[C@](CCC[C@@H]2[C@H](C(N)=O)C[C@@H]2NC)(C(=O)OC)CC1:

| conformer | shape | energy above the lowest (eV) |
| --- | --- | --- |
| 1 | C1-C2-C3-C4 64°; C5-C6-C7-C8 -69°; C6-C7-C8-C9 -177°; C7-C8-C9-C10 59°; C8-C9-C10-C11 170°; C2 on C3 equatorial; C7 on C6 equatorial; C19 on C6 axial; hydrogen bond N17-H···O14 2.15 Å | 0.000 |
| 2 | C1-C2-C3-C4 -172°; C5-C6-C7-C8 85°; C6-C7-C8-C9 -68°; C7-C8-C9-C10 -176°; C8-C9-C10-C11 -70°; C2 on C3 equatorial; C7 on C6 equatorial; C19 on C6 axial; hydrogen bond N13-H···N17 2.02 Å | 0.030 |
| 3 | C1-C2-C3-C4 58°; C5-C6-C7-C8 178°; C6-C7-C8-C9 162°; C7-C8-C9-C10 -157°; C8-C9-C10-C11 176°; hydrogen bond N13-H···N17 2.01 Å; hydrogen bond N17-H···O20 2.29 Å | 0.154 |
| 4 | C1-C2-C3-C4 -72°; C5-C6-C7-C8 180°; C6-C7-C8-C9 -178°; C7-C8-C9-C10 71°; C8-C9-C10-C11 -78°; hydrogen bond N13-H···N17 2.00 Å | 0.208 |
| 5 | C1-C2-C3-C4 -58°; C5-C6-C7-C8 -156°; C6-C7-C8-C9 -64°; C7-C8-C9-C10 -62°; C8-C9-C10-C11 -66°; hydrogen bond N13-H···N17 2.02 Å | 0.241 |

CC[C@@H]1CC[C@@](CCC[C@H]2[C@H](NC)C[C@H]2C(N)=O)(C(=O)OC)CC1:

| conformer | shape | energy above the lowest (eV) |
| --- | --- | --- |
| 1 | C1-C2-C3-C4 -171°; C5-C6-C7-C8 -175°; C6-C7-C8-C9 -66°; C7-C8-C9-C10 -171°; C8-C9-C10-C11 78°; C2 on C3 axial; C7 on C6 equatorial; C19 on C6 axial | 0.000 |
| 2 | C1-C2-C3-C4 66°; C5-C6-C7-C8 51°; C6-C7-C8-C9 154°; C7-C8-C9-C10 -66°; C8-C9-C10-C11 -168°; C2 on C3 axial; C7 on C6 equatorial; C19 on C6 axial; hydrogen bond N17-H···O20 2.12 Å | 0.113 |
| 3 | C1-C2-C3-C4 -57°; C5-C6-C7-C8 59°; C6-C7-C8-C9 173°; C7-C8-C9-C10 60°; C8-C9-C10-C11 57° | 0.230 |
| 4 | C1-C2-C3-C4 -178°; C5-C6-C7-C8 59°; C6-C7-C8-C9 -179°; C7-C8-C9-C10 -177°; C8-C9-C10-C11 66° | 0.252 |
| 5 | C1-C2-C3-C4 67°; C5-C6-C7-C8 57°; C6-C7-C8-C9 -95°; C7-C8-C9-C10 180°; C8-C9-C10-C11 -178°; C2 on C3 axial; C7 on C6 equatorial; C19 on C6 axial | 0.273 |

CC[C@H]1CC[C@H](CCO)CC[C@@]1(N)C(F)(F)F:

| conformer | shape | energy above the lowest (eV) |
| --- | --- | --- |
| 1 | C1-C2-C3-C4 71°; C5-C6-C7-C8 169°; C6-C7-C8-O9 -57°; C7-C8-O9-H33 -178°; C11-C12-N13-H38 62° | 0.000 |
| 2 | C1-C2-C3-C4 71°; C5-C6-C7-C8 -51°; C6-C7-C8-O9 -56°; C7-C8-O9-H33 -58°; C11-C12-N13-H38 62° | 0.075 |
| 3 | C1-C2-C3-C4 48°; C5-C6-C7-C8 176°; C6-C7-C8-O9 -178°; C7-C8-O9-H33 57°; C11-C12-N13-H38 175° | 0.081 |
| 4 | C1-C2-C3-C4 167°; C5-C6-C7-C8 57°; C6-C7-C8-O9 60°; C7-C8-O9-H33 -66°; C11-C12-N13-H38 180° | 0.084 |
| 5 | C1-C2-C3-C4 49°; C5-C6-C7-C8 -58°; C6-C7-C8-O9 76°; C7-C8-O9-H33 180°; C11-C12-N13-H38 176° | 0.126 |